Conformers, computed (isolated molecules, atoms numbered as in the SMILES, hydrogens last, from a machine-learned potential, ±0.1 kcal/mol)

**CC[C@H]1O[C@]([C@H](O)[C@]2(N)C[N@]2CC)([C@H](C)[C@@H]2CCCSC2)[C@H]1SC**

conformer,shape,energy above the lowest (kcal/mol)
1,C1-C2-C3-O4 60°; O4-C5-C6-O7 161°; C5-C6-O7-H32 -55°; C5-C6-C8-N9 79°; C6-C8-N9-H33 180°; C14 on C16 equatorial,0.00
2,C1-C2-C3-O4 166°; O4-C5-C6-O7 -40°; C5-C6-O7-H32 41°; C5-C6-C8-N9 -54°; C6-C8-N9-H33 -66°; hydrogen bond O7-H···O4 2.01 Å,1.40
3,C1-C2-C3-O4 174°; O4-C5-C6-O7 143°; C5-C6-O7-H32 -62°; C5-C6-C8-N9 62°; C6-C8-N9-H33 -98°,1.81
4,C1-C2-C3-O4 62°; O4-C5-C6-O7 -28°; C5-C6-O7-H32 -103°; C5-C6-C8-N9 87°; C6-C8-N9-H33 -89°; hydrogen bond O7-H···N9 2.01 Å,3.24
5,C1-C2-C3-O4 168°; O4-C5-C6-O7 -175°; C5-C6-O7-H32 -124°; C5-C6-C8-N9 105°; C6-C8-N9-H33 -94°; hydrogen bond O7-H···N9 1.87 Å,3.50

**O=C(/C=C(/O)[SiH3])Cc1ccco1**

conformer,shape,energy above the lowest (kcal/mol)
1,O1-C2-C3-C4 -1°; C3-C4-O5-H14 -180°; O1-C2-C7-C8 -145°; C2-C7-C8-C9 -111°,0.00
2,O1-C2-C3-C4 0°; C3-C4-O5-H14 -180°; O1-C2-C7-C8 -123°; C2-C7-C8-C9 92°,0.16
3,O1-C2-C3-C4 0°; C3-C4-O5-H14 -180°; O1-C2-C7-C8 -124°; C2-C7-C8-C9 86°,0.17
4,O1-C2-C3-C4 1°; C3-C4-O5-H14 180°; O1-C2-C7-C8 118°; C2-C7-C8-C9 -95°,0.21